Vibrations, calculated (isolated molecules, harmonic):

CO[C@H]1NCNC[C@H]1NN, C5H14N4O

Frequencies (harmonic, cm-1): 84, 105, 135, 164, 172, 220, 249, 305, 335, 366, 379, 451, 488, 574, 631, 687, 740, 784, 824, 895, 922, 964, 988, 997, 1016, 1096, 1117, 1135, 1153, 1166, 1170, 1188, 1210, 1235, 1240, 1301, 1320, 1335, 1356, 1381, 1388, 1404, 1407, 1465, 1485, 1486, 1494, 1496, 1500, 1506, 1525, 1676, 3008, 3014, 3030, 3041, 3065, 3093, 3103, 3122, 3145, 3465, 3502, 3504, 3535, 3580
Zero-point energy: 135.7 kcal/mol
Entropy at 298.15 K (vibrations below 60 cm^-1 counted as 60): 413.3 J/(mol K)
Rotational constants (GHz): 1.682, 1.185, 0.796

CO[C@H]1NCNc2ccnc(Cl)c2C[C@@H]1NC#N, C11H14ClN5O

Frequencies (harmonic, cm-1): 37, 49, 60, 83, 93, 106, 129, 164, 195, 202, 233, 263, 271, 292, 328, 361, 384, 426, 440, 465, 474, 479, 494, 529, 545, 574, 596, 628, 643, 658, 713, 756, 773, 835, 853, 863, 929, 948, 979, 1003, 1032, 1065, 1099, 1112, 1127, 1140, 1151, 1166, 1186, 1189, 1196, 1218, 1240, 1251, 1283, 1304, 1315, 1338, 1343, 1381, 1390, 1410, 1422, 1445, 1470, 1473, 1497, 1498, 1502, 1507, 1524, 1530, 1545, 1629, 1633, 2278, 2978, 3019, 3035, 3067, 3079, 3085, 3098, 3121, 3153, 3176, 3194, 3565, 3568, 3608
Zero-point energy: 160.8 kcal/mol
Entropy at 298.15 K (vibrations below 60 cm^-1 counted as 60): 545.9 J/(mol K)
Rotational constants (GHz): 0.530, 0.308, 0.239

CO[C@H]1NCO[C@H](C)[C@H]1C(=O)c1nnon1, C8H12N4O4

Frequencies (harmonic, cm-1): 30, 48, 71, 88, 117, 132, 145, 194, 203, 220, 224, 266, 292, 331, 341, 389, 435, 463, 534, 565, 575, 593, 652, 668, 731, 756, 805, 812, 860, 895, 944, 963, 1009, 1029, 1041, 1057, 1075, 1087, 1111, 1125, 1151, 1178, 1186, 1191, 1199, 1224, 1280, 1292, 1322, 1348, 1368, 1376, 1400, 1418, 1420, 1431, 1472, 1484, 1495, 1499, 1504, 1507, 1510, 1523, 1550, 1772, 3016, 3023, 3027, 3036, 3044, 3051, 3102, 3129, 3143, 3152, 3157, 3549
Zero-point energy: 137.8 kcal/mol
Entropy at 298.15 K (vibrations below 60 cm^-1 counted as 60): 509.6 J/(mol K)
Rotational constants (GHz): 0.886, 0.390, 0.325

CO[C@H]1NCO[C@@H](C)[C@H]1C(=O)c1nnon1, C8H12N4O4

Frequencies (harmonic, cm-1): 22, 40, 80, 92, 125, 143, 150, 181, 197, 210, 253, 274, 310, 321, 350, 381, 453, 477, 522, 534, 583, 644, 656, 664, 706, 788, 846, 869, 880, 927, 961, 979, 1000, 1018, 1048, 1050, 1058, 1098, 1131, 1145, 1160, 1172, 1179, 1190, 1240, 1246, 1272, 1284, 1311, 1337, 1361, 1384, 1391, 1419, 1421, 1429, 1462, 1477, 1491, 1496, 1506, 1513, 1518, 1523, 1551, 1764, 2957, 2966, 3008, 3019, 3044, 3092, 3104, 3123, 3139, 3148, 3157, 3499
Zero-point energy: 138.0 kcal/mol
Entropy at 298.15 K (vibrations below 60 cm^-1 counted as 60): 505.7 J/(mol K)
Rotational constants (GHz): 0.856, 0.393, 0.319